## Computed proton affinities (isolated molecules, 298.15 K, ±2 kJ/mol)

### CCC=CC(=O)CC1CC1

{"ion_formed": "CCC=CC(=[OH+])CC1CC1", "atom": "O", "proton_affinity_kj_per_mol": 893}

### C#Cc1ccc(Cc2ccccc2)cn1

{"ion_formed": "C#Cc1ccc(Cc2ccccc2)c[nH+]1", "atom": "N", "proton_affinity_kj_per_mol": 955}

### C=CSC(C=C)c1ccccc1

{"ion_formed": "C=C[SH+]C(C=C)c1ccccc1", "atom": "S", "proton_affinity_kj_per_mol": 854}

### CC(O)=COc1ccccc1

{"ion_formed": "CC(O)=C[OH+]c1ccccc1", "atom": "O", "proton_affinity_kj_per_mol": 800}
{"ion_formed": "CC([OH2+])=COc1ccccc1", "atom": "O", "proton_affinity_kj_per_mol": 775}